Heats of reaction (calculated, gas phase, 298.15 K, machine-learned potential, ±0.6 kcal/mol)

{"reaction": "NCC1CCO1 + chlorine, ClCl → NCC1CC(Cl)O1 + hydrogen chloride, Cl", "type": "chlorination of a saturated carbon", "reaction_enthalpy_kcal_per_mol": -34.7, "delta_g_kcal_per_mol": -33.9}
{"reaction": "NCC1CCO1 + methane, C → CC1CCO1 + methylamine, CN", "type": "exchange of groups with methane", "reaction_enthalpy_kcal_per_mol": 5.7, "delta_g_kcal_per_mol": 3.6}
{"reaction": "CC(=O)COC=CC(F)(F)F + hydrogen chloride, Cl → CC(=O)COC(Cl)CC(F)(F)F", "type": "addition of hydrogen chloride to the C=C bond", "reaction_enthalpy_kcal_per_mol": -15.2, "delta_g_kcal_per_mol": -4.7}
{"reaction": "CC(=O)COC=CC(F)(F)F + hydrogen, [H][H] → CC(=O)COCCC(F)(F)F", "type": "hydrogenation of the C=C bond", "reaction_enthalpy_kcal_per_mol": -27.6, "delta_g_kcal_per_mol": -19.6}